**Calculated vibrations (gas phase, harmonic)**

CO[C@H]1C[C@@H](NO)[C@@H](C(C)(C)CC(C)=O)C1, C12H23NO3

Harmonic vibrations (cm^-1): 23, 46, 56, 90, 105, 120, 135, 149, 163, 181, 203, 226, 231, 261, 273, 301, 305, 311, 328, 345, 364, 391, 403, 443, 473, 485, 531, 556, 625, 653, 779, 787, 820, 835, 849, 865, 897, 928, 949, 957, 965, 984, 1007, 1008, 1019, 1030, 1046, 1052, 1083, 1129, 1141, 1152, 1153, 1182, 1188, 1206, 1218, 1243, 1254, 1264, 1276, 1285, 1296, 1332, 1342, 1349, 1358, 1365, 1387, 1393, 1395, 1401, 1415, 1423, 1471, 1474, 1480, 1483, 1487, 1491, 1498, 1501, 1504, 1512, 1518, 1524, 1529, 1761, 2997, 3017, 3020, 3034, 3038, 3042, 3043, 3053, 3056, 3064, 3093, 3098, 3101, 3105, 3110, 3110, 3111, 3133, 3138, 3146, 3161, 3458, 3842
Zero-point energy: 909.1 kJ/mol
Entropy at 298.15 K (vibrations below 60 cm^-1 counted as 60): 564.6 J/(mol K)
Rotational constants (GHz): 0.850, 0.339, 0.305

CO[C@@H]1C[C@H](C(C)(C)CC(C)=O)[C@@H](NO)C1, C12H23NO3

Harmonic vibrations (cm^-1): 39, 57, 76, 81, 109, 124, 128, 159, 168, 176, 194, 221, 235, 267, 279, 286, 294, 304, 321, 352, 403, 413, 439, 450, 456, 487, 534, 554, 570, 599, 638, 801, 817, 846, 870, 882, 902, 937, 952, 957, 970, 996, 999, 1019, 1034, 1041, 1042, 1080, 1105, 1118, 1145, 1160, 1178, 1185, 1201, 1204, 1214, 1236, 1243, 1264, 1277, 1284, 1299, 1324, 1333, 1356, 1366, 1375, 1392, 1400, 1404, 1406, 1426, 1432, 1449, 1473, 1480, 1488, 1489, 1490, 1500, 1502, 1508, 1514, 1515, 1518, 1520, 1760, 2954, 2969, 2996, 2997, 3024, 3038, 3044, 3050, 3053, 3056, 3059, 3097, 3101, 3103, 3113, 3120, 3122, 3124, 3139, 3154, 3157, 3478, 3747
Zero-point energy: 907.9 kJ/mol
Entropy at 298.15 K (vibrations below 60 cm^-1 counted as 60): 563.8 J/(mol K)
Rotational constants (GHz): 0.809, 0.358, 0.280

CO[C@H]1C[C@@H](NO)C[C@@](Sc2ccc3ncccc3c2)(C(C)C)C1, C19H26N2O2S

Harmonic vibrations (cm^-1): 22, 31, 45, 57, 70, 85, 91, 109, 127, 138, 156, 170, 182, 202, 230, 241, 249, 262, 273, 289, 292, 316, 336, 342, 364, 386, 394, 406, 412, 428, 443, 466, 482, 486, 523, 538, 548, 556, 593, 613, 639, 653, 664, 780, 782, 808, 844, 861, 871, 880, 885, 903, 909, 926, 935, 942, 952, 960, 970, 975, 994, 997, 1003, 1023, 1042, 1045, 1082, 1097, 1107, 1121, 1132, 1138, 1146, 1154, 1168, 1182, 1188, 1203, 1208, 1210, 1225, 1240, 1259, 1274, 1280, 1288, 1294, 1307, 1344, 1346, 1357, 1364, 1372, 1375, 1389, 1398, 1402, 1404, 1411, 1420, 1421, 1452, 1479, 1482, 1486, 1490, 1494, 1499, 1502, 1503, 1510, 1516, 1518, 1524, 1526, 1607, 1629, 1658, 2993, 3002, 3016, 3029, 3032, 3033, 3034, 3038, 3044, 3061, 3085, 3094, 3096, 3103, 3106, 3121, 3129, 3138, 3162, 3177, 3180, 3194, 3208, 3209, 3469, 3839
Zero-point energy: 1118.3 kJ/mol
Entropy at 298.15 K (vibrations below 60 cm^-1 counted as 60): 667.4 J/(mol K)
Rotational constants (GHz): 0.397, 0.129, 0.112

CO[C@H]1C[C@H](NOC(F)F)CO[C@@](Cl)(C(C)=O)C1, C10H16ClF2NO4

Harmonic vibrations (cm^-1): 34, 41, 46, 61, 71, 85, 104, 129, 150, 163, 174, 190, 214, 231, 235, 260, 300, 312, 332, 386, 396, 426, 458, 460, 515, 529, 534, 548, 578, 598, 646, 747, 785, 802, 824, 864, 878, 905, 945, 973, 1004, 1017, 1040, 1052, 1087, 1109, 1116, 1121, 1133, 1143, 1158, 1183, 1185, 1203, 1211, 1231, 1234, 1272, 1307, 1312, 1332, 1351, 1381, 1384, 1387, 1393, 1399, 1419, 1420, 1433, 1471, 1478, 1479, 1481, 1492, 1504, 1507, 1519, 1523, 1796, 2985, 3001, 3017, 3048, 3053, 3058, 3062, 3082, 3101, 3106, 3134, 3134, 3141, 3148, 3171, 3476
Zero-point energy: 711.3 kJ/mol
Entropy at 298.15 K (vibrations below 60 cm^-1 counted as 60): 589.5 J/(mol K)
Rotational constants (GHz): 0.709, 0.199, 0.179

CO[C@H]1C[C@@H](NOC(F)F)CO[C@](Cl)(C(C)=O)C1, C10H16ClF2NO4

Harmonic vibrations (cm^-1): 28, 34, 56, 61, 71, 82, 93, 123, 131, 154, 161, 195, 198, 235, 244, 263, 282, 314, 364, 380, 390, 402, 436, 467, 498, 511, 514, 568, 578, 590, 618, 674, 733, 782, 866, 881, 904, 930, 972, 983, 1005, 1027, 1040, 1055, 1097, 1102, 1116, 1133, 1147, 1162, 1163, 1182, 1188, 1192, 1218, 1223, 1239, 1285, 1301, 1313, 1327, 1338, 1339, 1385, 1395, 1399, 1403, 1407, 1411, 1421, 1471, 1473, 1481, 1486, 1498, 1504, 1506, 1516, 1522, 1785, 2983, 3011, 3017, 3046, 3061, 3076, 3079, 3083, 3114, 3128, 3138, 3140, 3144, 3147, 3174, 3472
Zero-point energy: 710.8 kJ/mol
Entropy at 298.15 K (vibrations below 60 cm^-1 counted as 60): 595.6 J/(mol K)
Rotational constants (GHz): 0.572, 0.194, 0.171

CO[C@@H]1C[C@H](NS(=O)(=O)c2ccccc2)C1, C11H15NO3S

Harmonic vibrations (cm^-1): 25, 35, 46, 57, 92, 132, 155, 189, 198, 236, 252, 314, 326, 373, 391, 407, 434, 468, 478, 484, 560, 573, 620, 622, 650, 703, 734, 768, 807, 813, 865, 907, 930, 949, 973, 998, 1014, 1016, 1034, 1046, 1048, 1082, 1098, 1120, 1122, 1147, 1176, 1184, 1189, 1196, 1206, 1216, 1219, 1261, 1267, 1275, 1311, 1324, 1339, 1346, 1395, 1409, 1470, 1471, 1481, 1482, 1501, 1506, 1516, 1516, 1632, 1637, 2999, 3006, 3057, 3059, 3065, 3107, 3138, 3142, 3146, 3187, 3194, 3202, 3210, 3215, 3557
Zero-point energy: 664.5 kJ/mol
Entropy at 298.15 K (vibrations below 60 cm^-1 counted as 60): 520.6 J/(mol K)
Rotational constants (GHz): 0.693, 0.315, 0.250